Computed proton affinity by substituent (gas phase, 298.15 K, ±0.5 kcal/mol)

substituent	molecule	product	proton affinity (kcal/mol)
methylsulfonyl	CC(=O)CC(O)CS(C)(=O)=O	CC(=O)CC([OH2+])CS(C)(=O)=O	208.3
formyl	CC(=O)CC(O)CC=O	CC(=O)CC([OH2+])CC=O	209.9
carboxy	CC(=O)CC(O)CC(=O)O	CC(=O)CC([OH2+])CC(=O)O	211.4
acetyl	CC(=O)CC(O)CC(C)=O	CC(=O)CC([OH2+])CC(C)=O	214.3
methoxycarbonyl	COC(=O)CC(O)CC(C)=O	COC(=O)CC([OH2+])CC(C)=O	214.8